**Calculated bonds broken and formed (gas phase, 298.15 K, bond dissociation enthalpies in kJ/mol, ±2 kJ/mol)**

OCCC1CCSCN1 + ClCl (chlorine) → Cl (hydrogen chloride) + OC(Cl)CC1CCSCN1: ΔH -139 kJ/mol
  broken: H-C in OCCC1CCSCN1 389, Cl-Cl in ClCl (chlorine) 242
  formed: H-Cl in Cl (hydrogen chloride) 431, C-Cl in OC(Cl)CC1CCSCN1 339

O=C(O)c1cccs1 (2-carboxythiophene) + Cl (hydrogen chloride) → O=C(Cl)c1cccs1 + O (water): ΔH 39 kJ/mol
  broken: C-O in O=C(O)c1cccs1 (2-carboxythiophene) 452, Cl-H in Cl (hydrogen chloride) 431
  formed: C-Cl in O=C(Cl)c1cccs1 348, O-H in O (water) 496